Calculated enthalpies of homolysis (gas phase, 298.15 K, ±2 kJ/mol)

NC(=O)N(C#CS)c1cc(CCF)ns1

bond: radicals formed; enthalpy of homolysis (kJ/mol)
- C-N: [NH2] + O=[C]N(C#CS)c1cc(CCF)ns1; 437
- C-N: N[C]=O + FCCc1cc([N]C#CS)sn1; 284
- C-N: NC(=O)[N]c1cc(CCF)ns1 + [C]#CS; 397
- C-S: [C]#CN(C(N)=O)c1cc(CCF)ns1 + [SH]; 405
- C-N: NC(=O)[N]C#CS + FCCc1c[c]sn1; 363
- C-C: NC(=O)N(C#CS)c1c[c]ns1 + [CH2]CF; 433
- C-C: [CH2]c1cc(N(C#CS)C(N)=O)sn1 + [CH2]F; 343
- C-F: [CH2]Cc1cc(N(C#CS)C(N)=O)sn1 + [F]; 475
- N-H: [NH]C(=O)N(C#CS)c1cc(CCF)ns1 + [H]; 473
- S-H: NC(=O)N(C#C[S])c1cc(CCF)ns1 + [H]; 296
- C-H: NC(=O)N(C#CS)c1[c]c(CCF)ns1 + [H]; 492
- C-H: NC(=O)N(C#CS)c1cc([CH]CF)ns1 + [H]; 382
- C-H: NC(=O)N(C#CS)c1cc(C[CH]F)ns1 + [H]; 418

CC(=O)OC=C=CCC1CC1

- C-C: [CH3] + O=[C]OC=C=CCC1CC1; 397
- C-O: C[C]=O + [O]C=C=CCC1CC1; 315
- C-O: CC([O])=O + [CH]=C=CCC1CC1; 314
- C-C: [CH]=C=COC(C)=O + [CH2]C1CC1; 314
- C-C: [CH2]C=C=COC(C)=O + [CH]1CC1; 358
- C-H: [CH2]C(=O)OC=C=CCC1CC1 + [H]; 411
- C-H: CC(=O)O[C]=C=CCC1CC1 + [H]; 416
- C-H: CC(=O)OC=C=[C]CC1CC1 + [H]; 360
- C-H: CC(=O)OC=C=C[CH]C1CC1 + [H]; 359
- C-H: CC(=O)OC=C=CC[C]1CC1 + [H]; 447
- C-H: CC(=O)OC=C=CCC1[CH]C1 + [H]; 456

CCc1ccc(S(C)(=O)=O)cn1

- C-C: [CH3] + [CH2]c1ccc(S(C)(=O)=O)cn1; 331
- C-C: [CH2]C + CS(=O)(=O)c1cc[c]nc1; 419
- C-S: CCc1cc[c]cn1 + C[S](=O)=O; 347
- C-S: CCc1ccc([S](=O)=O)cn1 + [CH3]; 301
- C-H: [CH2]Cc1ccc(S(C)(=O)=O)cn1 + [H]; 427
- C-H: C[CH]c1ccc(S(C)(=O)=O)cn1 + [H]; 365
- C-H: CCc1[c]cc(S(C)(=O)=O)cn1 + [H]; 474
- C-H: CCc1c[c]c(S(C)(=O)=O)cn1 + [H]; 475
- C-H: [CH2]S(=O)(=O)c1ccc(CC)nc1 + [H]; 436
- C-H: CCc1ccc(S(C)(=O)=O)[c]n1 + [H]; 451